Calculated reaction enthalpies from bond strengths (gas phase, 298.15 K, bond dissociation enthalpies in kJ/mol, ±3 kJ/mol):

CCC1CC(C(=O)O)CCC1S(C)(=O)=O + hydrogen chloride, Cl -> O=C(O)Cl + CCC1CCCCC1S(C)(=O)=O; broken C-C in CCC1CC(C(=O)O)CCC1S(C)(=O)=O 383.5, Cl-H in hydrogen chloride, Cl 431.1; formed C-Cl in O=C(O)Cl 352.0, C-H in CCC1CCCCC1S(C)(=O)=O 414.7; ΔH 814.6 - 766.7 = 47.9 kJ/mol